Molecules in contact, computed (gas phase, best geometry found, against the relaxed molecules far apart, machine-learned potential, ±0.4 kJ/mol)

| pair | binding energy (kJ/mol) |
| --- | --- |
| [SiH3]C/C=C/S with CC=O (acetaldehyde) | 19.3 |
| CCC[S@@](C)=O with O (water) | 40.9 |